# Reaction thermochemistry (calculated, isolated molecules, 298.15 K, ±3 kJ/mol)

reaction: heat of reaction (kJ/mol); ΔG (kJ/mol)
CC(Br)c1ccc(F)cc1 + ClCl (chlorine) -> CC(Br)c1ccc(F)cc1Cl + Cl (hydrogen chloride): -116.9; -113.8
CC(Br)c1ccc(F)cc1 + C (methane) -> CCBr (bromoethane) + Cc1ccc(F)cc1: 16.5; 4.3
CC(Br)c1ccc(F)cc1 + ClCl (chlorine) -> CC(Br)c1ccc(F)c(Cl)c1 + Cl (hydrogen chloride): -111.0; -108.2
CC(Br)c1ccc(F)cc1 + N (ammonia) -> CC(N)c1ccc(F)cc1 + Br (hydrogen bromide): 16.8; 19.2